# Calculated bonds broken and formed (gas phase, 298.15 K, bond dissociation enthalpies in kJ/mol, machine-learned potential, ±3 kJ/mol)

CC(=O)NN1CCN(C(C)C)CC1 + chlorine (ClCl) -> CC(C)Cl + CC(=O)NN1CCN(Cl)CC1: ΔH -29 kJ/mol
  broken: C-N in CC(=O)NN1CCN(C(C)C)CC1 334, Cl-Cl in chlorine (ClCl) 242
  formed: C-Cl in CC(C)Cl 357, N-Cl in CC(=O)NN1CCN(Cl)CC1 248

CC(=O)NN1CCN(C(F)(F)F)CC1 + chlorine (ClCl) -> CC(=O)NN1CCN(C(F)(F)F)C(Cl)C1 + hydrogen chloride (Cl): ΔH -126 kJ/mol
  broken: C-H in CC(=O)NN1CCN(C(F)(F)F)CC1 403, Cl-Cl in chlorine (ClCl) 242
  formed: C-Cl in CC(=O)NN1CCN(C(F)(F)F)C(Cl)C1 340, H-Cl in hydrogen chloride (Cl) 431

CC(=O)NN1CCN(CN)CC1 + water (O) -> CC(=O)NO + NCN1CCNCC1: ΔH 107 kJ/mol
  broken: N-N in CC(=O)NN1CCN(CN)CC1 304, O-H in water (O) 496
  formed: N-O in CC(=O)NO 294, N-H in NCN1CCNCC1 399